**Computed bonds broken and formed (isolated molecules, 298.15 K, bond dissociation enthalpies in kJ/mol, machine-learned potential, ±1.9 kJ/mol)**

CCC(Cl)P(C)C + ammonia (N) → ethylamine (CCN) + CP(C)CCl
Broken: C-C in CCC(Cl)P(C)C 353.1, N-H in ammonia (N) 448.6
Formed: C-N in ethylamine (CCN) 356.1, C-H in CP(C)CCl 397.9
ΔH = 801.7 - 754.0 = 47.7 kJ/mol